**Enthalpies of isomers, computed (gas phase, 298.15 K, machine-learned potential, ±0.3 kcal/mol)**

**C17H25NOS**

isomer: enthalpy above the lowest of these (kcal/mol)
CN(C)c1ccc(O[C@@H]2CC[C@@H]3SCCC[C@H]3C2)cc1: 0.0
CN(C)c1ccc(O[C@@H]2CC[C@H]3SCCC[C@@H]3C2)cc1: 0.1
CN(C)c1ccc(O[C@@H]2CC[C@@H]3SCCC[C@@H]3C2)cc1: 2.7
CN(C)c1ccc(O[C@@H]2CC[C@H]3SCCC[C@H]3C2)cc1: 7.2

**C16H28N2O2S**

CCN(C)[C@@]12CCCC[C@@H]3N[C@H](S)O[C@]31CC[C@@H]2C(C)=O: 0.0
CCN(C)[C@@]12CCCC[C@@H]3N[C@@H](S)O[C@@]31CC[C@H]2C(C)=O: 2.1
CCN(C)[C@@]12CCCC[C@@H]3N[C@@H](S)O[C@@]31CC[C@@H]2C(C)=O: 5.3
CCN(C)[C@@]12CCCC[C@H]3N[C@@H](S)O[C@@]31CC[C@@H]2C(C)=O: 28.3

**C11H18BNO5S2**

C[C@@](CN)([C@@H]1OCC[C@H]1B(O)O)S(=O)(=O)c1cccs1: 0.0
C[C@@](CN)([C@H]1OCC[C@H]1B(O)O)S(=O)(=O)c1cccs1: 0.6
C[C@@](CN)([C@H]1OCC[C@@H]1B(O)O)S(=O)(=O)c1cccs1: 3.0
C[C@@](CN)([C@@H]1OCC[C@@H]1B(O)O)S(=O)(=O)c1cccs1: 3.5

**C11H17BBrFN4O2**

CN(c1cn[nH]n1)[C@@]1(F)[C@H]2CC[C@H](Br)C[C@H]2[C@@H]1B(O)O: 0.0
CN(c1cn[nH]n1)[C@@]1(F)[C@@H]2CC[C@H](Br)C[C@H]2[C@@H]1B(O)O: 7.4
CN(c1cn[nH]n1)[C@@]1(F)[C@H]2CC[C@H](Br)C[C@@H]2[C@@H]1B(O)O: 8.1
CN(c1cn[nH]n1)[C@@]1(F)[C@@H]2CC[C@@H](Br)C[C@H]2[C@H]1B(O)O: 8.7